One bond to hydrogen stretched or pressed, calculated positions (Å) and forces (meV/Å, ±9). Atoms in the order of the SMILES, hydrogens last

molecule	bond	relaxed length (Å)	length (Å)	force on H, away from its neighbour (meV/Å)	energy above the relaxed shape (meV)
COCCO/C=C/c1ccc(N)cc1	C9–H24	1.082	1.407	-4702	1029

COCCO/C=C/c1ccc(N)cc1

Positions:
C1 1.040 -5.782 1.539
O2 0.986 -4.537 0.882
C3 0.312 -3.574 1.657
C4 0.323 -2.288 0.869
O5 -0.351 -1.321 1.653
C6 -0.476 -0.089 1.103
C7 -0.015 0.319 -0.087
C8 -0.205 1.674 -0.614
C9 0.666 2.161 -1.592
C10 0.538 3.440 -2.113
C11 -0.480 4.283 -1.673
N12 -0.582 5.594 -2.152
C13 -1.366 3.805 -0.705
C14 -1.235 2.524 -0.194
H15 1.583 -5.705 2.485
H16 1.560 -6.473 0.881
H17 0.035 -6.164 1.742
H18 -0.720 -3.883 1.854
H19 0.813 -3.428 2.621
H20 1.352 -1.973 0.676
H21 -0.185 -2.425 -0.088
H22 -1.013 0.569 1.772
H23 0.561 -0.357 -0.705
H24 1.707 1.333 -2.052
H25 1.235 3.789 -2.864
H26 -1.509 5.980 -2.092
H27 -0.198 5.722 -3.073
H28 -2.173 4.441 -0.362
H29 -1.961 2.175 0.527

Forces:
C1 27 -4 -15
O2 -15 1 23
C3 28 2 -9
C4 32 6 23
O5 -7 1 -10
C6 -7 22 -16
C7 -24 -40 40
C8 276 -333 -65
C9 2932 -2319 -1315
C10 319 -155 -189
C11 -60 -25 57
N12 15 -31 17
C13 -19 29 3
C14 55 83 -90
H15 -6 -2 -7
H16 -10 14 16
H17 -10 -5 1
H18 -11 -7 4
H19 -5 -2 -13
H20 -11 -4 1
H21 -12 -1 -19
H22 -1 0 12
H23 -2 31 -7
H24 -3479 2760 1544
H25 -18 9 11
H26 1 -7 -1
H27 6 7 -13
H28 -1 -1 4
H29 8 -29 10